# Computed geometry and vibrations (gas phase, Å, at the energy minimum)

## NCc1cccc2cc(S)[nH]c12, C9H10N2S

22
NCc1cccc2cc(S)[nH]c12
N -1.4221 1.5017 1.7907
C -2.0322 0.8798 0.6080
C -0.9869 0.4778 -0.3921
C -1.1441 0.6825 -1.7522
C -0.1919 0.2346 -2.6879
C 0.9518 -0.4265 -2.2845
C 1.1583 -0.6339 -0.9123
C 2.1947 -1.2479 -0.1388
C 1.8280 -1.1368 1.1772
S 2.7235 -1.6006 2.6075
N 0.6073 -0.5031 1.2667
C 0.1870 -0.1759 0.0038
H -0.9610 2.3622 1.5222
H -2.1396 1.7506 2.4587
H -2.7686 1.5169 0.1093
H -2.5595 -0.0127 0.9537
H -2.0307 1.1942 -2.1048
H -0.3656 0.4144 -3.7394
H 1.6756 -0.7705 -3.0101
H 3.0924 -1.7222 -0.4943
H 1.9886 -2.6762 2.9218
H 0.1952 -0.1085 2.0969

Vibrational wavenumbers, cm⁻¹: 93, 107, 131, 157, 172, 249, 277, 281, 315, 367, 419, 487, 506, 566, 569, 594, 630, 667, 714, 758, 780, 820, 874, 880, 911, 952, 970, 974, 980, 1032, 1080, 1089, 1128, 1176, 1186, 1210, 1266, 1299, 1324, 1350, 1378, 1419, 1430, 1468, 1513, 1520, 1555, 1640, 1654, 1660, 2674, 3009, 3052, 3170, 3186, 3203, 3260, 3495, 3583, 3615
Zero-point energy: 460 kJ/mol
Entropy at 298.15 K (vibrations below 60 cm^-1 counted as 60): 425.3 J/(mol K)
Rotational constants (GHz): 1.291, 0.625, 0.429

## Fc1nc(C(F)(F)Br)no1, C3BrF3N2O

10
Fc1nc(C(F)(F)Br)no1
F -1.3216 0.7529 2.7783
C -0.8058 0.2592 1.7059
N -0.2419 0.9012 0.7485
C 0.0858 -0.1521 -0.0667
C 0.7791 0.0410 -1.3816
F 1.1340 -1.1335 -1.8951
F 1.8805 0.7765 -1.2106
Br -0.3915 0.9488 -2.6206
N -0.2486 -1.3377 0.3555
O -0.8701 -1.0565 1.5863

Vibrational wavenumbers, cm⁻¹: 44, 83, 157, 242, 293, 323, 344, 395, 443, 551, 627, 712, 745, 767, 896, 942, 1022, 1066, 1174, 1203, 1376, 1452, 1575, 1685
Zero-point energy: 108 kJ/mol
Entropy at 298.15 K (vibrations below 60 cm^-1 counted as 60): 391.2 J/(mol K)
Rotational constants (GHz): 1.851, 0.564, 0.510

## OCc1cccnc1Oc1ccccc1, C12H11NO2

26
OCc1cccnc1Oc1ccccc1
O -1.7490 0.6995 2.7606
C -0.9287 -0.4417 2.9426
C -0.8168 -1.2843 1.7040
C -1.2443 -2.5956 1.6355
C -1.1034 -3.3143 0.4462
C -0.5346 -2.6754 -0.6371
N -0.1134 -1.3999 -0.6039
C -0.2604 -0.7542 0.5281
O 0.1578 0.5448 0.6183
C 0.6196 1.1716 -0.5355
C -0.2643 1.5082 -1.5495
C 0.2133 2.2051 -2.6515
C 1.5565 2.5631 -2.7296
C 2.4248 2.2230 -1.6996
C 1.9573 1.5199 -0.5931
H -1.3105 1.2519 2.1079
H -1.3897 -1.0270 3.7356
H 0.0696 -0.1450 3.2766
H -1.6883 -3.0564 2.5081
H -1.4299 -4.3401 0.3674
H -0.4021 -3.1876 -1.5804
H -1.3018 1.2167 -1.4753
H -0.4651 2.4689 -3.4503
H 1.9224 3.1052 -3.5894
H 3.4674 2.5012 -1.7545
H 2.6136 1.2423 0.2188

Vibrational wavenumbers, cm⁻¹: 20, 32, 76, 96, 132, 185, 230, 247, 345, 402, 405, 418, 444, 470, 493, 550, 591, 620, 626, 648, 701, 746, 783, 801, 820, 837, 841, 908, 927, 956, 980, 981, 991, 1002, 1021, 1044, 1067, 1087, 1093, 1126, 1172, 1181, 1194, 1218, 1243, 1274, 1308, 1320, 1333, 1347, 1380, 1433, 1467, 1488, 1493, 1506, 1530, 1633, 1641, 1649, 1652, 3023, 3109, 3182, 3186, 3187, 3194, 3204, 3210, 3215, 3217, 3817
Zero-point energy: 543 kJ/mol
Entropy at 298.15 K (vibrations below 60 cm^-1 counted as 60): 463.3 J/(mol K)
Rotational constants (GHz): 1.152, 0.395, 0.332